## Computed bond strengths (gas phase, 298.15 K, machine-learned potential, ±0.02 eV)

### CSc1nccc(CO)n1

bond	radicals formed	bond dissociation enthalpy (eV)
C-H	CSc1nc[c]c(CO)n1 + [H]	4.999
C-H	CSc1n[c]cc(CO)n1 + [H]	4.659
O-H	CSc1nccc(C[O])n1 + [H]	4.623
C-C	CSc1n[c]ccn1 + [CH2]O	4.229
C-H	[CH2]Sc1nccc(CO)n1 + [H]	4.127
C-S	C[S] + OCc1ccn[c]n1	3.782
C-O	[CH2]c1ccnc(SC)n1 + [OH]	3.697
C-H	CSc1nccc([CH]O)n1 + [H]	3.435
C-S	[CH3] + OCc1ccnc([S])n1	3.370

### Clc1ccc(-c2ccncn2)cc1

bond	radicals formed	bond dissociation enthalpy (eV)
C-C	Clc1cc[c]cc1 + [c]1ccncn1	4.972
C-H	Clc1[c]cc(-c2ccncn2)cc1 + [H]	4.964
C-H	Clc1ccc(-c2[c]cncn2)cc1 + [H]	4.879
C-H	Clc1c[c]c(-c2ccncn2)cc1 + [H]	4.842
C-H	Clc1ccc(-c2ccn[c]n2)cc1 + [H]	4.705
C-H	Clc1ccc(-c2c[c]ncn2)cc1 + [H]	4.645
C-Cl	[Cl] + [c]1ccc(-c2ccncn2)cc1	4.204

### CC(C)C1=CC(Cc2ccccc2)C1

bond	radicals formed	bond dissociation enthalpy (eV)
C-H	CC(C)C1=CC(Cc2cc[c]cc2)C1 + [H]	4.892
C-H	CC(C)C1=CC(Cc2[c]cccc2)C1 + [H]	4.875
C-H	CC(C)C1=CC(Cc2c[c]ccc2)C1 + [H]	4.873
C-H	CC(C)C1=[C]C(Cc2ccccc2)C1 + [H]	4.832
C-C	[CH2]C1C=C(C(C)C)C1 + [c]1ccccc1	4.454
C-C	C[CH]C + [C]1=CC(Cc2ccccc2)C1	4.439
C-H	[CH2]C(C)C1=CC(Cc2ccccc2)C1 + [H]	4.432
C-H	CC(C)C1=CC(Cc2ccccc2)[CH]1 + [H]	3.964
C-H	CC(C)C1=C[C](Cc2ccccc2)C1 + [H]	3.916
C-H	CC(C)C1=CC([CH]c2ccccc2)C1 + [H]	3.842
C-H	C[C](C)C1=CC(Cc2ccccc2)C1 + [H]	3.558
C-C	[CH3] + C[CH]C1=CC(Cc2ccccc2)C1	3.212
C-C	CC(C)C1=C[CH]C1 + [CH2]c1ccccc1	3.040

### NCNc1c[nH]nn1

bond	radicals formed	bond dissociation enthalpy (eV)
C-H	NCNc1[c][nH]nn1 + [H]	4.855
C-N	[NH]CN + [c]1c[nH]nn1	4.641
N-H	[NH]CNc1c[nH]nn1 + [H]	4.408
C-H	N[CH]Nc1c[nH]nn1 + [H]	3.956
N-H	NC[N]c1c[nH]nn1 + [H]	3.839
N-H	NCNC1=C[N]N=N1 + [H]	3.812
C-N	[NH2] + [CH2]Nc1c[nH]nn1	3.509
C-N	[CH2]N + [NH]c1c[nH]nn1	2.982

### N#CC(CCl)c1ccncc1

bond	radicals formed	bond dissociation enthalpy (eV)
C-H	N#CC(CCl)c1[c]cncc1 + [H]	4.916
C-H	N#CC(CCl)c1c[c]ncc1 + [H]	4.673
C-C	[C]#N + ClC[CH]c1ccncc1	4.563
C-H	N#CC([CH]Cl)c1ccncc1 + [H]	4.276
C-C	N#C[CH]CCl + [c]1ccncc1	4.049
C-Cl	[CH2]C(C#N)c1ccncc1 + [Cl]	3.660
C-H	N#C[C](CCl)c1ccncc1 + [H]	3.583
C-C	N#C[CH]c1ccncc1 + [CH2]Cl	3.009